## Computed bonds broken and formed (isolated molecules, 298.15 K, bond dissociation enthalpies in kcal/mol, from a machine-learned potential, ±0.6 kcal/mol)

CS(=O)(=O)c1ccc2nc(N)[nH]c2c1 + [H][H] -> CS(=O)(=O)c1ccc2nc[nH]c2c1 + N
Broken: C-N in CS(=O)(=O)c1ccc2nc(N)[nH]c2c1 113.1, H-H in [H][H] 104.1
Formed: C-H in CS(=O)(=O)c1ccc2nc[nH]c2c1 116.2, N-H in N 107.2
ΔH = 217.2 - 223.4 = -6.2 kcal/mol